## Calculated reaction energies (gas phase, 298.15 K, ±2 to 4 kJ/mol)

| reaction | type | reaction enthalpy (kJ/mol) | Gibbs energy of reaction (kJ/mol) | log10 K |
| --- | --- | --- | --- | --- |
| O=C(Cc1cccc(Cl)c1)OCc1ccccc1 + Cl -> O=C(Cc1ccccc1)OCc1ccccc1 + ClCl | reverse of the chlorination of the aromatic ring | 121.0 | 119.1 | -20.9 |
| O=C(Cc1ccccc1)OCc1ccc([N+](=O)[O-])cc1 + O -> O=C(Cc1ccccc1)OCc1ccccc1 + O[N+](=O)[O-] | reverse of the nitration of the aromatic ring with nitric acid | 124.3 | 119.0 | -20.8 |
| O=[N+]([O-])c1cc(Cl)c2[nH]c(Cl)cc2c1 + O -> Clc1cc2cccc(Cl)c2[nH]1 + O[N+](=O)[O-] | reverse of the nitration of the aromatic ring with nitric acid | 127.2 | 121.1 | -21.2 |
| Clc1cc2c(Cl)ccc(Cl)c2[nH]1 + Cl -> Clc1cc2cccc(Cl)c2[nH]1 + ClCl | reverse of the chlorination of the aromatic ring | 122.8 | 120.8 | -21.2 |
| O=C=CC(Cl)B(O)O + Cl -> O=C=CCB(O)O + ClCl | reverse of the chlorination of a saturated carbon | 118.7 | 115.7 | -20.3 |
| CB(O)O + CC=C=O -> O=C=CCB(O)O + C | reverse of the exchange of groups with methane | -7.6 | 3.1 | -0.5 |
| CC(Cl)CC(=O)O + CO -> COC(=O)CC(C)Cl + O | reverse of the hydrolysis of the C(=O)-O bond | -21.2 | -16.1 | 2.8 |
| COC(=O)CC(Cl)CCl + Cl -> COC(=O)CC(C)Cl + ClCl | reverse of the chlorination of a saturated carbon | 113.9 | 111.3 | -19.5 |